Bond strengths, calculated (gas phase, 298.15 K, some bonds left out, ±2 kJ/mol):

O=C(O)COC[N+](=O)[O-]:

bond	radicals formed	bond dissociation enthalpy (kJ/mol)
C-O	O=[C]COC[N+](=O)[O-] + hydroxyl radical ([OH])	457.4
C-C	O=[C]O + [CH2]OC[N+](=O)[O-]	374.6
C-O	[CH2]C(=O)O + [O]C[N+](=O)[O-]	338.7
C-O	[O]CC(=O)O + [CH2][N+](=O)[O-]	366.4
O-H	[O]C(=O)COC[N+](=O)[O-] + hydrogen atom ([H])	469.1
C-H	O=C(O)[CH]OC[N+](=O)[O-] + hydrogen atom ([H])	379.1
C-H	O=C(O)CO[CH][N+](=O)[O-] + hydrogen atom ([H])	393.6
C-N	[CH2]OCC(=O)O + O=[N+][O-]	250.0

CC(=O)C1C=CC1:

bond	radicals formed	bond dissociation enthalpy (kJ/mol)
C-C	methyl radical ([CH3]) + O=[C]C1C=CC1	352.2
C-C	acetyl radical (C[C]=O) + [CH]1C=CC1	310.0
C-H	[CH2]C(=O)C1C=CC1 + hydrogen atom ([H])	403.3
C-H	CC(=O)[C]1C=CC1 + hydrogen atom ([H])	349.9
C-H	CC(=O)C1[C]=CC1 + hydrogen atom ([H])	467.2
C-H	CC(=O)C1C=[C]C1 + hydrogen atom ([H])	467.4
C-H	CC(=O)C1[CH]C=C1 + hydrogen atom ([H])	380.9

CSCC=CN(C)C:

bond	radicals formed	bond dissociation enthalpy (kJ/mol)
C-S	methyl radical ([CH3]) + CN(C)C=CC[S]	306.1
C-S	C[S] + [CH2]C=CN(C)C	242.2
C-C	[CH2]SC + [CH]=CN(C)C	397.6
C-N	[CH]=CCSC + C[N]C	400.8
C-N	C[N]C=CCSC + methyl radical ([CH3])	278.9
C-H	[CH2]SCC=CN(C)C + hydrogen atom ([H])	391.3
C-H	CS[CH]C=CN(C)C + hydrogen atom ([H])	341.2
C-H	CSC[C]=CN(C)C + hydrogen atom ([H])	464.1
C-H	CSCC=[C]N(C)C + hydrogen atom ([H])	444.4
C-H	[CH2]N(C)C=CCSC + hydrogen atom ([H])	382.2

C#CC(C)(C)CC(N)=O:

bond	radicals formed	bond dissociation enthalpy (kJ/mol)
C-C	[C]#C + C[C](C)CC(N)=O	512.3
C-C	C#C[C](C)CC(N)=O + methyl radical ([CH3])	321.1
C-C	C#C[C](C)C + [CH2]C(N)=O	307.3
C-C	C#CC([CH2])(C)C + N[C]=O	372.4
C-N	C#CC(C)(C)C[C]=O + amino radical ([NH2])	416.8
C-H	[C]#CC(C)(C)CC(N)=O + hydrogen atom ([H])	557.1
C-H	C#CC([CH2])(C)CC(N)=O + hydrogen atom ([H])	432.6
C-H	C#CC(C)(C)[CH]C(N)=O + hydrogen atom ([H])	406.0
N-H	C#CC(C)(C)CC([NH])=O + hydrogen atom ([H])	473.1

CS(=O)C(C=O)CCO:

bond	radicals formed	bond dissociation enthalpy (kJ/mol)
C-S	methyl radical ([CH3]) + O=CC(CCO)[S]=O	237.8
C-S	C[S]=O + O=C[CH]CCO	185.6
C-C	CS(=O)[CH]CCO + formyl radical ([CH]=O)	331.6
C-C	CS(=O)[CH]C=O + [CH2]CO	355.2
C-C	[CH2]C(C=O)S(C)=O + [CH2]O	365.4
C-O	[CH2]CC(C=O)S(C)=O + hydroxyl radical ([OH])	405.4
C-H	[CH2]S(=O)C(C=O)CCO + hydrogen atom ([H])	424.1
C-H	CS(=O)[C](C=O)CCO + hydrogen atom ([H])	362.7
C-H	CS(=O)C([C]=O)CCO + hydrogen atom ([H])	373.1
C-H	CS(=O)C([CH]CO)C=O + hydrogen atom ([H])	401.5
C-H	CS(=O)C(C=O)C[CH]O + hydrogen atom ([H])	393.2
O-H	CS(=O)C(C=O)CC[O] + hydrogen atom ([H])	449.6

O=C(O)CC=CB(O)O:

bond	radicals formed	bond dissociation enthalpy (kJ/mol)
C-O	O=[C]CC=CB(O)O + hydroxyl radical ([OH])	464.8
C-C	O=[C]O + [CH2]C=CB(O)O	325.7
C-C	[CH2]C(=O)O + [CH]=CB(O)O	402.8
C-B	[CH]=CCC(=O)O + O[B]O	493.8
B-O	O=C(O)CC=C[B]O + hydroxyl radical ([OH])	628.3
O-H	[O]C(=O)CC=CB(O)O + hydrogen atom ([H])	468.7
C-H	O=C(O)[CH]C=CB(O)O + hydrogen atom ([H])	347.5
C-H	O=C(O)C[C]=CB(O)O + hydrogen atom ([H])	445.8
C-H	O=C(O)CC=[C]B(O)O + hydrogen atom ([H])	440.7
O-H	[O]B(O)C=CCC(=O)O + hydrogen atom ([H])	490.0

COc1ccc(S)[nH]1:

bond	radicals formed	bond dissociation enthalpy (kJ/mol)
C-O	methyl radical ([CH3]) + [O]c1ccc(S)[nH]1	181.6
C-O	methoxy radical (C[O]) + Sc1cc[c][nH]1	433.4
C-S	COc1cc[c][nH]1 + sulfanyl radical ([SH])	388.7
C-H	[CH2]Oc1ccc(S)[nH]1 + hydrogen atom ([H])	397.8
C-H	COc1c[c]c(S)[nH]1 + hydrogen atom ([H])	500.5
S-H	COc1ccc([S])[nH]1 + hydrogen atom ([H])	270.6
N-H	COC1=CC=C(S)[N]1 + hydrogen atom ([H])	303.7

CNC(=O)NCC(C)C:

bond	radicals formed	bond dissociation enthalpy (kJ/mol)
C-N	methyl radical ([CH3]) + CC(C)CNC([NH])=O	370.8
C-N	C[NH] + CC(C)CN[C]=O	390.5
C-N	CN[C]=O + CC(C)C[NH]	391.5
C-N	CNC([NH])=O + [CH2]C(C)C	379.8
C-C	[CH2]NC(=O)NC + isopropyl radical (C[CH]C)	343.2
C-C	C[CH]CNC(=O)NC + methyl radical ([CH3])	372.3
C-H	[CH2]NC(=O)NCC(C)C + hydrogen atom ([H])	393.4
N-H	C[N]C(=O)NCC(C)C + hydrogen atom ([H])	420.9
N-H	CNC(=O)[N]CC(C)C + hydrogen atom ([H])	423.0
C-H	CNC(=O)N[CH]C(C)C + hydrogen atom ([H])	391.7
C-H	CNC(=O)NC[C](C)C + hydrogen atom ([H])	407.0
C-H	[CH2]C(C)CNC(=O)NC + hydrogen atom ([H])	425.0